**Bond dissociation enthalpies of COC=C(O)Cc1ccc([N+](=O)[O-])cc1 (computed, isolated molecules, 298.15 K, some bonds left out, from a machine-learned potential, ±3 kJ/mol)**

bond  radicals formed                                            bond dissociation enthalpy (kJ/mol)
C-O   [CH3] (methyl radical) + [O]C=C(O)Cc1ccc([N+](=O)[O-])cc1  210
O-H   COC=C([O])Cc1ccc([N+](=O)[O-])cc1 + [H] (hydrogen atom)    321
C-H   COC=C(O)[CH]c1ccc([N+](=O)[O-])cc1 + [H] (hydrogen atom)   338
C-C   [CH2]C(O)=COC + O=[N+]([O-])c1cc[c]cc1                     372
C-C   COC=[C]O + [CH2]c1ccc([N+](=O)[O-])cc1                     382
C-H   [CH2]OC=C(O)Cc1ccc([N+](=O)[O-])cc1 + [H] (hydrogen atom)  407
C-O   C[O] (methoxy radical) + [CH]=C(O)Cc1ccc([N+](=O)[O-])cc1  419
C-H   CO[C]=C(O)Cc1ccc([N+](=O)[O-])cc1 + [H] (hydrogen atom)    467
C-O   COC=[C]Cc1ccc([N+](=O)[O-])cc1 + [OH] (hydroxyl radical)   468
C-H   COC=C(O)Cc1[c]cc([N+](=O)[O-])cc1 + [H] (hydrogen atom)    475
C-H   COC=C(O)Cc1c[c]c([N+](=O)[O-])cc1 + [H] (hydrogen atom)    483